Electron affinities of radicals, computed (isolated molecules, 298.15 K, ±2 kJ/mol):

radical	anion	electron affinity (kJ/mol)
[C]#CCC(=O)CCC(=O)O	[C-]#CCC(=O)CCC(=O)O	344.7
C#C[CH]C(=O)CCC(=O)O	C#C[CH-]C(=O)CCC(=O)O	300.2
C#CCC(=O)[CH]CC(=O)O	C#CCC(=O)[CH-]CC(=O)O	290.2
C#CCC(=O)C[CH]C(=O)O	C#CCC(=O)C[CH-]C(=O)O	223.3
C#CCC(=O)CCC([O])=O	C#CCC(=O)CCC(=O)[O-]	363.7